**Electron affinities of radicals, calculated (isolated molecules, 298.15 K, ±0.03 eV)**

| radical | anion | electron affinity (eV) |
| --- | --- | --- |
| COC([O])(CC(F)(F)F)c1ccc(C)cc1 | COC([O-])(CC(F)(F)F)c1ccc(C)cc1 | 3.120 |